## Isomers (computed, isolated molecules, 298.15 K, ±0.2 kcal/mol)

### C11H11N5O2

{"isomer": "OCc1cccc(/C=C\\C(=N/O)c2nn[nH]n2)c1", "enthalpy_above_the_lowest_of_these_kcal_per_mol": 0.0}
{"isomer": "OCc1cccc(/C=C/C(=N\\O)c2nn[nH]n2)c1", "enthalpy_above_the_lowest_of_these_kcal_per_mol": 0.0}
{"isomer": "OCc1cccc(/C=C/C(=N/O)c2nn[nH]n2)c1", "enthalpy_above_the_lowest_of_these_kcal_per_mol": 1.0}
{"isomer": "OCc1cccc(/C=C\\C(=N\\O)c2nn[nH]n2)c1", "enthalpy_above_the_lowest_of_these_kcal_per_mol": 1.2}

### C6H13O2P

{"isomer": "CP(C)(=O)/C=C\\CCO", "enthalpy_above_the_lowest_of_these_kcal_per_mol": 0.0}
{"isomer": "CP(C)(=O)/C=C/CCO", "enthalpy_above_the_lowest_of_these_kcal_per_mol": 2.7}